Calculated geometry (gas phase, Å, at the energy minimum):

CCOC[SiH3], C3H10OSi:

Rotational constants (GHz): 14.369, 1.480, 1.399

15
C3H10OSi
H -1.50 -0.62 2.72
H -2.99 0.26 1.04
H 1.76 -0.59 -0.61
H 2.62 1.60 -1.46
C -0.70 -0.97 0.10
C 1.08 0.25 -0.83
C 1.80 1.57 -0.74
H -0.04 -1.82 0.33
H 2.20 1.72 0.26
H 0.67 0.08 -1.83
O 0.02 0.25 0.11
H -2.83 -2.12 1.39
H 1.11 2.39 -0.97
H -1.13 -1.16 -0.89
Si -2.07 -0.85 1.38

CCOCc1ccccc1, C9H12O:

Rotational constants (GHz): 2.803, 0.743, 0.693

22
C9H12O
H 0.41 -3.88 -0.04
C 0.03 0.52 -1.55
C 1.18 1.76 0.07
C -1.86 -1.58 0.98
H -1.50 -3.63 1.51
H 1.10 0.92 0.77
C -1.19 -2.80 0.89
H 1.21 3.91 0.12
H 0.99 0.30 -2.03
H 1.97 3.14 1.52
C -1.46 -0.51 0.19
H 2.12 1.65 -0.48
H -2.69 -1.47 1.66
C 0.28 -1.87 -0.76
H 0.21 3.17 1.36
H -1.97 0.44 0.25
C 1.14 3.08 0.81
H -0.70 0.68 -2.34
H 1.13 -1.97 -1.43
C -0.38 -0.65 -0.69
C -0.12 -2.94 0.02
O 0.10 1.74 -0.84

CN(C)COCBr, C4H10BrNO:

Rotational constants (GHz): 4.665, 0.673, 0.624

17
C4H10BrNO
H -0.55 1.90 0.72
H 0.67 0.08 2.03
H 1.02 2.65 0.40
H 2.18 0.93 1.66
H -0.03 2.18 -0.94
C 0.31 1.90 0.05
N 0.98 0.61 -0.01
C 1.47 0.19 1.29
O -0.98 -0.70 0.06
Br -2.69 -1.08 -2.14
H 0.82 -1.29 -0.77
C 0.23 -0.38 -0.67
H -1.12 -2.53 -0.87
C -1.72 -1.69 -0.51
H -2.50 -1.99 0.17
H -0.07 -0.02 -1.66
H 1.99 -0.76 1.19

CN(C)COCC(=O)O, C5H11NO3:

Rotational constants (GHz): 2.894, 1.011, 0.899

20
C5H11NO3
C 1.13 -1.95 0.06
C 1.03 0.43 0.04
C -0.76 1.25 -1.33
H -0.12 2.73 0.85
O -1.31 -1.74 0.16
H -0.45 1.41 2.01
N -0.38 0.79 0.01
H 1.33 0.32 1.09
C -0.68 1.80 1.02
O 1.26 -0.75 -0.68
H -1.74 2.03 0.98
H -0.25 2.19 -1.58
O -0.38 -3.75 0.32
H -1.83 1.42 -1.36
C -0.27 -2.56 0.18
H 1.65 1.21 -0.43
H -0.49 0.49 -2.06
H -1.02 -0.79 0.12
H 1.52 -1.83 1.07
H 1.74 -2.70 -0.45

CN(C)COCC(N)=O, C5H12N2O2:

Rotational constants (GHz): 3.797, 0.711, 0.684

21
C5H12N2O2
N -1.19 1.37 2.30
H 0.89 0.72 -1.66
C 0.19 0.00 -1.23
H 0.41 -3.28 -0.79
H -0.76 0.48 2.13
O -1.77 3.38 1.41
H 1.88 -1.06 0.70
O -0.23 0.49 0.05
H -1.48 1.65 3.22
C -1.31 2.26 1.29
C -0.82 1.77 -0.06
C -0.08 -2.31 -0.67
H -0.10 2.51 -0.44
H -0.37 -2.20 0.38
H 2.69 -0.45 -0.75
H -0.69 -0.08 -1.88
H 2.56 -2.19 -0.48
H -0.99 -2.31 -1.28
N 0.81 -1.27 -1.13
C 2.05 -1.24 -0.37
H -1.68 1.76 -0.73

CN(C)COCF, C4H10FNO:

Rotational constants (GHz): 5.085, 1.473, 1.301

17
C4H10FNO
C -1.68 0.04 0.42
H -1.84 -0.02 1.50
F 2.41 -1.31 -1.60
O 0.59 -1.64 -0.29
H 1.64 -0.00 0.43
C 1.03 -1.44 -1.58
H 0.62 -0.53 -2.01
N -0.34 0.50 0.09
H -0.14 1.78 1.78
H -2.41 0.73 -0.00
C -0.07 1.80 0.68
C 0.65 -0.46 0.51
H 0.92 2.14 0.39
H -0.80 2.51 0.31
H 0.78 -2.33 -2.15
H -1.84 -0.95 -0.01
H 0.49 -0.82 1.53